## Conformers, calculated (gas phase, atoms numbered as in the SMILES, hydrogens last, from a machine-learned potential, ±0.4 kJ/mol)

### C[Si](C)(C)[C@H]1C[C@H]1CCl

| conformer | shape | ΔE (kJ/mol) |
| --- | --- | --- |
| 1 | C1-Si2-C5-C6 -165°; C6-C7-C8-Cl9 147° | 0.0 |
| 2 | C1-Si2-C5-C6 -7°; C6-C7-C8-Cl9 -82° | 3.5 |
| 3 | C1-Si2-C5-C6 105°; C6-C7-C8-Cl9 -82° | 3.7 |
| 4 | C1-Si2-C5-C6 98°; C6-C7-C8-Cl9 -84° | 4.2 |

### C[Si](C)(C)[C@H]1C[C@@H]1CCl

| conformer | shape | ΔE (kJ/mol) |
| --- | --- | --- |
| 1 | C1-Si2-C5-C6 -155°; C6-C7-C8-Cl9 -150° | 0.0 |
| 2 | C1-Si2-C5-C6 85°; C6-C7-C8-Cl9 84° | 1.2 |
| 3 | C1-Si2-C5-C6 85°; C6-C7-C8-Cl9 -36° | 5.4 |

### C[Si](C)(C)[C@H]1C[C@H]1Oc1ccccc1

| conformer | shape | ΔE (kJ/mol) |
| --- | --- | --- |
| 1 | C1-Si2-C5-C6 -158°; C6-C7-O8-C9 154°; C7-O8-C9-C10 3° | 0.0 |
| 2 | C1-Si2-C5-C6 105°; C6-C7-O8-C9 -77°; C7-O8-C9-C10 -3° | 0.7 |